# Computed reaction thermochemistry (isolated molecules, 298.15 K, ±2 to 4 kJ/mol)

{"reaction": "C#CC(O)=CC(=O)CS(C)=O + hydrogen chloride, Cl → C#CC(O)C(Cl)C(=O)CS(C)=O", "reaction_enthalpy_kj_per_mol": 9}
{"reaction": "C#CC(O)=CC(=O)CS(C)=O + 1,3-butadiene, C=CC=C → C#CC1(O)CC=CCC1C(=O)CS(C)=O", "reaction_enthalpy_kj_per_mol": -119}
{"reaction": "C#CC(O)=CC(=O)CS(C)=O + methane, C → propyne, C#CC + CS(=O)CC(=O)C=CO", "reaction_enthalpy_kj_per_mol": 15}
{"reaction": "C#CC(O)=CC(=O)CS(C)=O + methylamine, CN → C#CC(O)=CC(CS(C)=O)=NC + water, O", "reaction_enthalpy_kj_per_mol": 2}
{"reaction": "CC(C)C1CCO1 + chlorine, ClCl → CC(C)C1(Cl)CCO1 + hydrogen chloride, Cl", "reaction_enthalpy_kj_per_mol": -149}
{"reaction": "CC(C)C1CCO1 + chlorine, ClCl → CC(C)C1OCC1Cl + hydrogen chloride, Cl", "reaction_enthalpy_kj_per_mol": -127}
{"reaction": "CC(C)C1CCO1 + methane, C → CC1CCO1 + propane, CCC", "reaction_enthalpy_kj_per_mol": 21}
{"reaction": "CC(C)C1CCO1 + methane, C → ethane, CC + CCC1CCO1", "reaction_enthalpy_kj_per_mol": 20}
{"reaction": "CC(CC=O)CCC=O + hydrogen cyanide, C#N → CC(CCC=O)CC(O)C#N", "reaction_enthalpy_kj_per_mol": -53}
{"reaction": "CC(CC=O)CCC=O + hydrogen, [H][H] → CC(CCO)CCC=O", "reaction_enthalpy_kj_per_mol": -64}
{"reaction": "CC(CC=O)CCC=O + chlorine, ClCl → CC(CC=O)C(Cl)CC=O + hydrogen chloride, Cl", "reaction_enthalpy_kj_per_mol": -125}
{"reaction": "CC(CC=O)CCC=O + methanol, CO → COC(O)CCC(C)CC=O", "reaction_enthalpy_kj_per_mol": -43}
{"reaction": "CC(=O)c1ccc(C=O)nn1 + methylamine, CN → CN=C(C)c1ccc(C=O)nn1 + water, O", "reaction_enthalpy_kj_per_mol": -12}
{"reaction": "CC(=O)c1ccc(C=O)nn1 + hydrogen cyanide, C#N → CC(=O)c1ccc(C(O)C#N)nn1", "reaction_enthalpy_kj_per_mol": -49}
{"reaction": "CC(=O)c1ccc(C=O)nn1 + chlorine, ClCl → CC(=O)c1nnc(C=O)cc1Cl + hydrogen chloride, Cl", "reaction_enthalpy_kj_per_mol": -95}
{"reaction": "CC(=O)c1ccc(C=O)nn1 + methanol, CO → COC(O)c1ccc(C(C)=O)nn1", "reaction_enthalpy_kj_per_mol": -50}
{"reaction": "O=C(O)C1CC(C(F)(F)F)CCC1=O + methane, C → CC1CCC(=O)C(C(=O)O)C1 + fluoroform, FC(F)F", "reaction_enthalpy_kj_per_mol": 31}
{"reaction": "O=C(O)C1CC(C(F)(F)F)CCC1=O + chlorine, ClCl → O=C(O)C1C(=O)CCC(C(F)(F)F)C1Cl + hydrogen chloride, Cl", "reaction_enthalpy_kj_per_mol": -112}
{"reaction": "O=C(O)C1CC(C(F)(F)F)CCC1=O + methanol, CO → COC(=O)C1CC(C(F)(F)F)CCC1=O + water, O", "reaction_enthalpy_kj_per_mol": -23}
{"reaction": "O=C(O)C1CC(C(F)(F)F)CCC1=O + methylamine, CN → CN=C1CCC(C(F)(F)F)CC1C(=O)O + water, O", "reaction_enthalpy_kj_per_mol": -16}
{"reaction": "Brc1cccnc1-c1ccccc1 + nitric acid, O[N+](=O)[O-] → O=[N+]([O-])c1ccnc(-c2ccccc2)c1Br + water, O", "reaction_enthalpy_kj_per_mol": -91}
{"reaction": "Brc1cccnc1-c1ccccc1 + hydrogen chloride, Cl → Clc1cccnc1-c1ccccc1 + hydrogen bromide, Br", "reaction_enthalpy_kj_per_mol": 4}
{"reaction": "Brc1cccnc1-c1ccccc1 + chlorine, ClCl → Clc1ccnc(-c2ccccc2)c1Br + hydrogen chloride, Cl", "reaction_enthalpy_kj_per_mol": -113}
{"reaction": "Brc1cccnc1-c1ccccc1 + nitric acid, O[N+](=O)[O-] → O=[N+]([O-])c1ccc(-c2ncccc2Br)cc1 + water, O", "reaction_enthalpy_kj_per_mol": -128}
{"reaction": "C=CCS(=O)(=O)NCS(C)(=O)=O + methane, C → ethylene, C=C + CCS(=O)(=O)NCS(C)(=O)=O", "reaction_enthalpy_kj_per_mol": 19}
{"reaction": "C=CCS(=O)(=O)NCS(C)(=O)=O + 1,3-butadiene, C=CC=C → CS(=O)(=O)CNS(=O)(=O)CC1CC=CCC1", "reaction_enthalpy_kj_per_mol": -162}
{"reaction": "C=CCS(=O)(=O)NCS(C)(=O)=O + hydrogen bromide, Br → CC(Br)CS(=O)(=O)NCS(C)(=O)=O", "reaction_enthalpy_kj_per_mol": -70}
{"reaction": "C=CCS(=O)(=O)NCS(C)(=O)=O + water, O → CC(O)CS(=O)(=O)NCS(C)(=O)=O", "reaction_enthalpy_kj_per_mol": -55}
{"reaction": "Cc1ccc(COP(=O)(O)OP(=O)(O)O)cc1 + methane, C → COP(=O)(O)OP(=O)(O)O + Cc1ccc(C)cc1", "reaction_enthalpy_kj_per_mol": 26}
{"reaction": "Cc1ccc(COP(=O)(O)OP(=O)(O)O)cc1 + chlorine, ClCl → O=P(O)(O)OP(=O)(O)OCc1ccc(CCl)cc1 + hydrogen chloride, Cl", "reaction_enthalpy_kj_per_mol": -104}
{"reaction": "Cc1ccc(COP(=O)(O)OP(=O)(O)O)cc1 + chlorine, ClCl → Cc1ccc(COP(=O)(O)OP(=O)(O)O)c(Cl)c1 + hydrogen chloride, Cl", "reaction_enthalpy_kj_per_mol": -115}
{"reaction": "Cc1ccc(COP(=O)(O)OP(=O)(O)O)cc1 + nitric acid, O[N+](=O)[O-] → Cc1ccc(COP(=O)(O)OP(=O)(O)O)c([N+](=O)[O-])c1 + water, O", "reaction_enthalpy_kj_per_mol": -109}